## Calculated reaction enthalpies from bond strengths (isolated molecules, 298.15 K, bond dissociation enthalpies in kJ/mol, from a machine-learned potential, ±1.8 kJ/mol)

CCOC + OO (hydrogen peroxide) → CO (methanol) + CCOO; broken C-O in CCOC 350.4, O-O in OO (hydrogen peroxide) 209.5; formed C-O in CO (methanol) 384.1, O-O in CCOO 184.5; ΔH 559.9 - 568.6 = -8.7 kJ/mol